Binding of pairs of molecules, calculated (isolated molecules, best geometry found, against the relaxed molecules far apart, ±0.004 eV)

pair: energy gained on contact (eV); closest contact
C=CC(=O)CO with FC(F)F: 0.194; O···H 2.32 Å
FC(F)C(Cl)Cl with OC=O: 0.264; F···H 2.00 Å
C#CCCl with S: 0.127; H···H 2.87 Å